Distorted molecules: calculated positions (Å) and forces (eV/Å, ±0.009); atoms in the order of the SMILES, hydrogens last

Clc1ccc(/C=C/C=N/C2CC2)cc1

Energy above the relaxed shape: 2.11 eV

Cl1: at (-0.26, 2.22, -6.21); force (0.31, 2.04, -4.35)
C2: at (-0.36, 1.52, -4.79); force (-0.50, -1.51, 5.36)
C3: at (-1.26, 0.48, -4.55); force (1.66, -1.14, 1.82)
C4: at (-1.22, -0.21, -3.26); force (-1.19, 1.98, -2.99)
C5: at (-0.52, 0.30, -2.22); force (1.35, 1.09, 2.47)
C6: at (-0.62, -0.26, -0.85); force (-1.40, -2.79, -1.62)
C7: at (0.02, -0.05, 0.31); force (1.92, 5.73, -4.90)
C8: at (-0.12, -0.79, 1.40); force (1.43, -1.20, 7.71)
N9: at (0.56, -0.44, 2.52); force (-0.68, 0.60, -3.58)
C10: at (0.42, -1.16, 3.68); force (-4.68, -3.58, -0.92)
C11: at (0.47, -0.49, 5.04); force (-3.12, 0.87, 1.63)
C12: at (1.51, -1.37, 4.58); force (1.24, -1.81, 1.40)
C13: at (0.31, 1.43, -2.43); force (-0.11, 0.48, -1.70)
C14: at (0.39, 2.06, -3.68); force (-2.00, -3.22, 0.32)
H15: at (-1.81, 0.03, -5.36); force (-0.28, 0.08, -0.14)
H16: at (-1.97, -0.94, -3.11); force (-0.44, -1.08, 0.25)
H17: at (-1.27, -1.20, -0.86); force (0.56, 1.13, 0.08)
H18: at (0.68, 0.91, 0.31); force (-0.96, -2.06, 0.54)
H19: at (-0.82, -1.61, 1.45); force (-0.18, -0.44, -0.11)
H20: at (-0.37, -2.04, 3.52); force (1.58, 1.61, 0.80)
H21: at (0.48, 0.59, 5.01); force (0.63, 0.08, -0.03)
H22: at (-0.27, -0.86, 5.85); force (1.27, 0.38, -1.55)
H23: at (2.39, -0.98, 4.24); force (2.20, 1.03, -0.51)
H24: at (1.61, -2.31, 5.11); force (-0.05, -0.07, -0.26)
H25: at (0.90, 1.84, -1.65); force (0.20, 0.14, 0.57)
H26: at (1.01, 2.87, -3.85); force (1.26, 1.66, -0.28)

C=CO[C@H](/C=C\B(O)O)c1ccncc1

Energy above the relaxed shape: 1.63 eV

C1: at (1.04, -2.12, 1.90); force (0.00, -0.03, 0.02)
C2: at (1.57, -0.95, 2.22); force (-0.02, 0.07, -0.06)
O3: at (1.43, 0.24, 1.57); force (0.01, -0.04, 0.11)
C4: at (0.69, 0.22, 0.36); force (0.02, -0.02, 0.08)
C5: at (1.00, 1.52, -0.32); force (0.02, 0.01, -0.07)
C6: at (1.30, 1.70, -1.61); force (0.26, 1.02, -0.03)
B7: at (1.44, 0.64, -2.74); force (1.06, 4.81, 0.32)
O8: at (1.96, 1.08, -3.92); force (-0.09, -0.60, -0.06)
O9: at (1.00, -0.48, -2.32); force (-0.14, -8.23, -4.88)
C10: at (-0.80, 0.12, 0.61); force (0.05, 0.00, 0.01)
C11: at (-1.37, 0.55, 1.81); force (-0.02, 0.01, 0.02)
C12: at (-2.75, 0.48, 1.95); force (0.00, 0.01, 0.01)
N13: at (-3.58, 0.03, 1.01); force (-0.01, -0.01, -0.01)
C14: at (-3.02, -0.37, -0.14); force (0.04, 0.01, 0.02)
C15: at (-1.65, -0.35, -0.38); force (-0.07, -0.01, -0.01)
H16: at (0.37, -2.27, 1.07); force (0.00, 0.00, 0.00)
H17: at (1.27, -2.97, 2.53); force (0.00, 0.00, -0.01)
H18: at (2.21, -0.82, 3.08); force (0.00, 0.00, 0.00)
H19: at (1.01, -0.62, -0.25); force (-0.01, 0.06, 0.18)
H20: at (0.96, 2.37, 0.35); force (-0.01, -0.01, -0.01)
H21: at (1.49, 2.73, -1.92); force (-0.01, 0.09, 0.12)
H22: at (2.04, 0.43, -4.62); force (0.03, -0.05, -0.14)
H23: at (1.21, -1.25, -3.28); force (-1.08, 2.90, 4.38)
H24: at (-0.75, 0.91, 2.61); force (0.00, 0.00, -0.01)
H25: at (-3.21, 0.80, 2.87); force (0.00, -0.01, -0.01)
H26: at (-3.70, -0.74, -0.90); force (-0.02, -0.01, -0.01)
H27: at (-1.25, -0.69, -1.33); force (-0.03, 0.01, 0.02)